Enthalpies of homolysis (computed, gas phase, 298.15 K, ±0.4 kcal/mol)

OCN=CCC1CC1

bond: radicals formed | enthalpy of homolysis (kcal/mol)
- C-O: hydroxyl radical, [OH] + [CH2]N=CCC1CC1 | 85.3
- C-N: [CH2]O + [N]=CCC1CC1 | 74.4
- C-C: [CH]=NCO + [CH2]C1CC1 | 87.9
- C-C: [CH2]C=NCO + [CH]1CC1 | 87.4
- O-H: [O]CN=CCC1CC1 + hydrogen atom, [H] | 104.2
- C-H: O[CH]N=CCC1CC1 + hydrogen atom, [H] | 78.8
- C-H: OCN=[C]CC1CC1 + hydrogen atom, [H] | 97.3
- C-H: OCN=C[CH]C1CC1 + hydrogen atom, [H] | 84.8
- C-H: OCN=CC[C]1CC1 + hydrogen atom, [H] | 106.6
- C-H: OCN=CCC1[CH]C1 + hydrogen atom, [H] | 109.0

OCN=CCF

- C-O: hydroxyl radical, [OH] + [CH2]N=CCF | 84.5
- C-N: [CH2]O + [N]=CCF | 75.6
- C-C: [CH]=NCO + [CH2]F | 90.3
- C-F: [CH2]C=NCO + fluorine atom, [F] | 99.1
- O-H: [O]CN=CCF + hydrogen atom, [H] | 104.1
- C-H: O[CH]N=CCF + hydrogen atom, [H] | 77.0
- C-H: OCN=[C]CF + hydrogen atom, [H] | 98.1
- C-H: OCN=C[CH]F + hydrogen atom, [H] | 87.1

OCN=CCS

- C-O: hydroxyl radical, [OH] + [CH2]N=CCS | 84.6
- C-N: [CH2]O + [N]=CCS | 75.5
- C-C: [CH]=NCO + [CH2]S | 84.6
- C-S: [CH2]C=NCO + sulfanyl radical, [SH] | 63.7
- O-H: [O]CN=CCS + hydrogen atom, [H] | 104.2
- C-H: O[CH]N=CCS + hydrogen atom, [H] | 77.6
- C-H: OCN=[C]CS + hydrogen atom, [H] | 98.9
- C-H: OCN=C[CH]S + hydrogen atom, [H] | 84.4
- S-H: OCN=CC[S] + hydrogen atom, [H] | 87.8

SCC=NCBr

- C-S: sulfanyl radical, [SH] + [CH2]C=NCBr | 63.2
- C-C: [CH2]S + [CH]=NCBr | 85.9
- C-N: [N]=CCS + [CH2]Br | 74.7
- C-Br: [CH2]N=CCS + bromine atom, [Br] | 57.5
- S-H: [S]CC=NCBr + hydrogen atom, [H] | 88.0
- C-H: S[CH]C=NCBr + hydrogen atom, [H] | 83.4
- C-H: SC[C]=NCBr + hydrogen atom, [H] | 99.6
- C-H: SCC=N[CH]Br + hydrogen atom, [H] | 86.5